Bond lengths and angles (computed, isolated molecules, atoms numbered as in the SMILES, hydrogens last)

COC(=O)[C@]1(N(C)C)CNCC[C@@H]2CCCC[C@H]21:

bond: length (Å)
C1-O2: 1.429
O2-C3: 1.345
C3=O4: 1.204
C3-C5: 1.542
C5-N6: 1.477
N6-C7: 1.454
N6-C8: 1.453
C5-C9: 1.541
C9-N10: 1.459
N10-C11: 1.453
C11-C12: 1.517
C12-C13: 1.529
C13-C14: 1.532
C14-C15: 1.521
C15-C16: 1.520
C16-C17: 1.525
C17-C18: 1.535
C18-C5: 1.569
C18-C13: 1.547
C1-H19: 1.087
C1-H20: 1.084
C1-H21: 1.087
C7-H22: 1.088
C7-H23: 1.090
C7-H24: 1.099
C8-H25: 1.090
C8-H26: 1.087
C8-H27: 1.096
C9-H28: 1.098
C9-H29: 1.084
N10-H30: 1.009
C11-H31: 1.102
C11-H32: 1.091
C12-H33: 1.093
C12-H34: 1.090
C13-H35: 1.099
C14-H36: 1.095
C14-H37: 1.092
C15-H38: 1.094
C15-H39: 1.091
C16-H40: 1.092
C16-H41: 1.095
C17-H42: 1.085
C17-H43: 1.096
C18-H44: 1.094

angle: value (degrees)
C1-O2-C3: 114.2
O2-C3-O4: 122.7
O2-C3-C5: 110.6
O4-C3-C5: 126.6
C3-C5-N6: 108.9
C3-C5-C9: 105.5
C3-C5-C18: 109.3
N6-C5-C9: 111.5
N6-C5-C18: 108.7
C9-C5-C18: 112.8
C5-N6-C7: 112.2
C5-N6-C8: 119.8
C7-N6-C8: 110.1
C5-C9-N10: 111.1

COC(=O)[C@]1(N(C)C)CNCC[C@@H]2CCCC[C@@H]21:

bond: length (Å)
C1-O2: 1.432
O2-C3: 1.347
C3=O4: 1.205
C3-C5: 1.541
C5-N6: 1.474
N6-C7: 1.456
N6-C8: 1.457
C5-C9: 1.555
C9-N10: 1.447
N10-C11: 1.464
C11-C12: 1.521
C12-C13: 1.533
C13-C14: 1.533
C14-C15: 1.524
C15-C16: 1.523
C16-C17: 1.525
C17-C18: 1.535
C18-C5: 1.545
C18-C13: 1.537
C1-H19: 1.087
C1-H20: 1.084
C1-H21: 1.087
C7-H22: 1.101
C7-H23: 1.087
C7-H24: 1.089
C8-H25: 1.086
C8-H26: 1.096
C8-H27: 1.090
C9-H28: 1.088
C9-H29: 1.087
N10-H30: 1.009
C11-H31: 1.096
C11-H32: 1.092
C12-H33: 1.092
C12-H34: 1.093
C13-H35: 1.093
C14-H36: 1.095
C14-H37: 1.092
C15-H38: 1.091
C15-H39: 1.093
C16-H40: 1.095
C16-H41: 1.091
C17-H42: 1.091
C17-H43: 1.092
C18-H44: 1.093

angle: value (degrees)
C1-O2-C3: 114.4
O2-C3-O4: 122.3
O2-C3-C5: 111.7
O4-C3-C5: 126.0
C3-C5-N6: 110.2
C3-C5-C9: 106.8
C3-C5-C18: 107.5
N6-C5-C9: 108.7
N6-C5-C18: 112.0
C9-C5-C18: 111.6
C5-N6-C7: 112.5
C5-N6-C8: 117.9
C7-N6-C8: 108.7
C5-C9-N10: 118.5

CC(=O)CBCC(F)F:

bond: length (Å)
C1-C2: 1.506
C2=O3: 1.212
C2-C4: 1.507
C4-B5: 1.565
B5-C6: 1.563
C6-C7: 1.498
C7-F8: 1.366
C7-F9: 1.360
C1-H10: 1.091
C1-H11: 1.085
C1-H12: 1.090
C4-H13: 1.100
C4-H14: 1.089
B5-H15: 1.195
C6-H16: 1.099
C6-H17: 1.091
C7-H18: 1.089

angle: value (degrees)
C1-C2-O3: 122.0
C1-C2-C4: 117.0
O3-C2-C4: 120.9
C2-C4-B5: 113.2
C4-B5-C6: 121.0
B5-C6-C7: 114.6
C6-C7-F8: 109.5
C6-C7-F9: 111.2
F8-C7-F9: 106.5

c1cnc2c(c1)N[C@H](CN[C@]13CCCSC[C@H]1NCC3)CC2:

bond: length (Å)
C1:C2: 1.389
C2:N3: 1.333
N3:C4: 1.334
C4:C5: 1.405
C5:C6: 1.394
C5-N7: 1.395
N7-C8: 1.454
C8-C9: 1.520
C9-N10: 1.451
N10-C11: 1.470
C11-C12: 1.533
C12-C13: 1.530
C13-C14: 1.520
C14-S15: 1.803
S15-C16: 1.803
C16-C17: 1.520
C17-N18: 1.468
N18-C19: 1.456
C19-C20: 1.516
C8-C21: 1.520
C21-C22: 1.523
C6:C1: 1.384
C17-C11: 1.565
C22-C4: 1.505
C20-C11: 1.550
C1-H23: 1.080
C2-H24: 1.082
C6-H25: 1.083
N7-H26: 1.008
C8-H27: 1.103
C9-H28: 1.101
C9-H29: 1.091
N10-H30: 1.013
C12-H31: 1.093
C12-H32: 1.093
C13-H33: 1.094
C13-H34: 1.090
C14-H35: 1.090
C14-H36: 1.092
C16-H37: 1.091
C16-H38: 1.090
C17-H39: 1.098
N18-H40: 1.011
C19-H41: 1.088
C19-H42: 1.101
C20-H43: 1.091
C20-H44: 1.088
C21-H45: 1.093
C21-H46: 1.089
C22-H47: 1.093
C22-H48: 1.089

angle: value (degrees)
C2-C1-C6: 118.6
C1-C2-N3: 122.8
C2-N3-C4: 118.9
N3-C4-C5: 122.4
N3-C4-C22: 117.3
C5-C4-C22: 120.3
C4-C5-C6: 118.0
C4-C5-N7: 121.1
C6-C5-N7: 120.8
C5-C6-C1: 119.2
C5-N7-C8: 118.1
N7-C8-C9: 108.3
N7-C8-C21: 108.1
C9-C8-C21: 112.8

c1cnc2c(c1)N[C@H](CN[C@]13CCCSC[C@@H]1NCC3)CC2:

bond: length (Å)
C1:C2: 1.389
C2:N3: 1.334
N3:C4: 1.334
C4:C5: 1.406
C5:C6: 1.395
C5-N7: 1.390
N7-C8: 1.451
C8-C9: 1.516
C9-N10: 1.459
N10-C11: 1.468
C11-C12: 1.533
C12-C13: 1.524
C13-C14: 1.526
C14-S15: 1.811
S15-C16: 1.819
C16-C17: 1.521
C17-N18: 1.477
N18-C19: 1.469
C19-C20: 1.516
C8-C21: 1.518
C21-C22: 1.525
C6:C1: 1.385
C17-C11: 1.549
C22-C4: 1.507
C20-C11: 1.534
C1-H23: 1.080
C2-H24: 1.082
C6-H25: 1.083
N7-H26: 1.009
C8-H27: 1.103
C9-H28: 1.090
C9-H29: 1.098
N10-H30: 1.017
C12-H31: 1.093
C12-H32: 1.094
C13-H33: 1.093
C13-H34: 1.093
C14-H35: 1.090
C14-H36: 1.090
C16-H37: 1.090
C16-H38: 1.091
C17-H39: 1.094
N18-H40: 1.009
C19-H41: 1.089
C19-H42: 1.093
C20-H43: 1.092
C20-H44: 1.087
C21-H45: 1.091
C21-H46: 1.092
C22-H47: 1.089
C22-H48: 1.093

angle: value (degrees)
C2-C1-C6: 118.7
C1-C2-N3: 122.8
C2-N3-C4: 118.8
N3-C4-C5: 122.5
N3-C4-C22: 116.9
C5-C4-C22: 120.5
C4-C5-C6: 117.9
C4-C5-N7: 120.8
C6-C5-N7: 121.2
C5-C6-C1: 119.2
C5-N7-C8: 117.6
N7-C8-C9: 108.4
N7-C8-C21: 108.1
C9-C8-C21: 113.1

COC(C[C@H]1CO1)(OC)[S@](C)=O:

bond: length (Å)
C1-O2: 1.424
O2-C3: 1.397
C3-C4: 1.521
C4-C5: 1.506
C5-C6: 1.462
C6-O7: 1.427
C3-O8: 1.389
O8-C9: 1.426
C3-S10: 1.878
S10-C11: 1.795
S10=O12: 1.482
O7-C5: 1.431
C1-H13: 1.089
C1-H14: 1.090
C1-H15: 1.086
C4-H16: 1.089
C4-H17: 1.094
C5-H18: 1.082
C6-H19: 1.084
C6-H20: 1.083
C9-H21: 1.085
C9-H22: 1.089
C9-H23: 1.089
C11-H24: 1.087
C11-H25: 1.087
C11-H26: 1.087

angle: value (degrees)
C1-O2-C3: 115.1
O2-C3-C4: 116.7
O2-C3-O8: 113.0
O2-C3-S10: 101.9
C4-C3-O8: 106.9
C4-C3-S10: 109.9
O8-C3-S10: 108.1
C3-C4-C5: 115.6
C4-C5-C6: 121.8
C4-C5-O7: 113.9
C6-C5-O7: 59.1
C5-C6-O7: 59.3
C6-O7-C5: 61.5
C3-O8-C9: 116.4